Calculated electron affinities of radicals (gas phase, 298.15 K, ±1.8 kJ/mol):

radical: anion, electron affinity (kJ/mol)
- Cc1cnccc1C[O]: Cc1cnccc1C[O-], 233
- [S]N1CCC(C2CC2)C1: [S-]N1CCC(C2CC2)C1, 121
- [NH]C1CNC(=O)C1: [NH-]C1CNC(=O)C1, 131
- NC1C[N]C(=O)C1: NC1C[N-]C(=O)C1, 259
- NC1[CH]C(=O)NC1: NC1[CH-]C(=O)NC1, 162